# Calculated conformers (gas phase, atoms numbered as in the SMILES, hydrogens last, from a machine-learned potential, ±0.1 kcal/mol)

## CC(=O)[C@@H](O)O[C@H]1OC[C@@H](NN)C[C@H]1CCN

conformer,shape,relative energy (kcal/mol)
1,C1-C2-C4-O5 -53°; C2-C4-O5-H22 180°; C2-C4-O6-C7 162°; C4-O6-C7-O8 68°; C9-C10-N11-N12 58°; O6 on C7 axial; N11 on C10 equatorial; C15 on C14 equatorial; hydrogen bond O5-H···O8 2.16 Å,0.00
2,C1-C2-C4-O5 34°; C2-C4-O5-H22 177°; C2-C4-O6-C7 91°; C4-O6-C7-O8 70°; C9-C10-N11-N12 -78°; O6 on C7 axial; N11 on C10 equatorial; C15 on C14 equatorial,1.75
3,C1-C2-C4-O5 169°; C2-C4-O5-H22 8°; C2-C4-O6-C7 -59°; C4-O6-C7-O8 85°; C9-C10-N11-N12 57°; O6 on C7 axial; N11 on C10 equatorial; C15 on C14 equatorial; hydrogen bond O5-H···O3 1.96 Å,1.99
4,C1-C2-C4-O5 -160°; C2-C4-O5-H22 178°; C2-C4-O6-C7 162°; C4-O6-C7-O8 69°; C9-C10-N11-N12 58°; O6 on C7 axial; N11 on C10 equatorial; C15 on C14 equatorial; hydrogen bond O5-H···O8 2.13 Å,2.09
5,C1-C2-C4-O5 -48°; C2-C4-O5-H22 177°; C2-C4-O6-C7 163°; C4-O6-C7-O8 68°; C9-C10-N11-N12 57°; O6 on C7 axial; N11 on C10 equatorial; C15 on C14 equatorial; hydrogen bond O5-H···O8 2.13 Å,2.68

## CC(=O)[C@@H](O)Sc1nsc(O)n1

conformer,shape,relative energy (kcal/mol)
1,C1-C2-C4-O5 171°; C2-C4-O5-H17 12°; C2-C4-S6-C7 98°; C4-S6-C7-N8 -5°; S9-C10-O11-H18 179°; hydrogen bond O5-H···O3 1.96 Å,0.00
2,C1-C2-C4-O5 -18°; C2-C4-O5-H17 -175°; C2-C4-S6-C7 178°; C4-S6-C7-N8 4°; S9-C10-O11-H18 -179°; hydrogen bond O5-H···N8 2.02 Å,0.65
3,C1-C2-C4-O5 163°; C2-C4-O5-H17 54°; C2-C4-S6-C7 -60°; C4-S6-C7-N8 152°; S9-C10-O11-H18 -177°; hydrogen bond O5-H···N12 2.12 Å,1.52
4,C1-C2-C4-O5 165°; C2-C4-O5-H17 22°; C2-C4-S6-C7 164°; C4-S6-C7-N8 162°; S9-C10-O11-H18 -179°; hydrogen bond O5-H···O3 2.05 Å,2.00

18
CC(=O)[C@@H](O)Sc1nsc(O)n1 conformer 1, 0.00 kcal/mol
C 0.4874 -1.8142 1.3349
C 1.7719 -1.1546 0.9441
O 2.8526 -1.7004 1.0141
C 1.7356 0.2834 0.4291
O 3.0177 0.7855 0.3209
S 0.9461 0.2802 -1.2394
C -0.6861 0.7403 -0.8275
N -1.1119 0.9037 0.4014
S -2.7083 1.3683 0.3185
C -2.6876 1.2895 -1.3975
O -3.7646 1.5733 -2.1207
N -1.5373 0.9363 -1.8866
H -0.0255 -1.2073 2.0797
H 0.6955 -2.8060 1.7228
H -0.1726 -1.8806 0.4711
H 1.1042 0.9114 1.0566
H 3.6022 0.0183 0.4271
H -3.5192 1.4731 -3.0486

18
CC(=O)[C@@H](O)Sc1nsc(O)n1 conformer 2, 0.65 kcal/mol
C 3.4118 -0.5156 0.2182
C 2.1797 -1.0673 0.8690
O 2.1340 -2.1376 1.4276
C 0.9119 -0.2159 0.7870
O 1.2377 1.0981 0.4771
S -0.1311 -1.0391 -0.4872
C -1.5087 0.0227 -0.4006
N -1.5440 1.0949 0.3586
S -3.0333 1.8121 0.1536
C -3.5024 0.6003 -0.9694
O -4.6978 0.6165 -1.5452
N -2.5900 -0.3006 -1.1775
H 3.2044 -0.2937 -0.8286
H 3.6846 0.4280 0.6871
H 4.2155 -1.2389 0.3065
H 0.3676 -0.3023 1.7282
H 0.4076 1.5934 0.5182
H -4.7475 -0.1549 -2.1228

18
CC(=O)[C@@H](O)Sc1nsc(O)n1 conformer 3, 1.52 kcal/mol
C 0.5905 -0.4794 2.5805
C -0.4100 -0.4043 1.4606
O -1.1732 0.5214 1.3178
C -0.4371 -1.5678 0.4624
O -1.5907 -1.6100 -0.2851
S 1.1231 -1.5267 -0.5229
C 0.9740 0.0526 -1.2687
N 2.0606 0.7109 -1.5863
S 1.5922 2.1085 -2.3514
C -0.0672 1.7185 -2.1625
O -1.0291 2.5278 -2.5892
N -0.2611 0.5734 -1.5756
H 0.5103 -1.4367 3.0956
H 0.4098 0.3339 3.2759
H 1.6010 -0.4076 2.1810
H -0.3386 -2.5119 0.9992
H -1.6808 -0.7357 -0.6898
H -1.8736 2.1331 -2.3414

18
CC(=O)[C@@H](O)Sc1nsc(O)n1 conformer 4, 2.00 kcal/mol
C -1.2297 2.6914 -0.6589
C -0.6352 2.2014 0.6258
O -0.6415 2.8412 1.6538
C 0.0305 0.8252 0.6435
O 0.8127 0.6697 1.7711
S -1.3427 -0.3879 0.5333
C -0.4265 -1.8141 0.0851
N -0.9882 -2.9837 0.2562
S 0.0746 -4.1302 -0.3031
C 1.2249 -2.9291 -0.7228
O 2.4015 -3.2391 -1.2584
N 0.8246 -1.7181 -0.4666
H -1.9867 1.9939 -1.0136
H -0.4514 2.7386 -1.4210
H -1.6623 3.6751 -0.5092
H 0.6397 0.6720 -0.2451
H 0.4744 1.3060 2.4180
H 2.8812 -2.4124 -1.3881

## CC(=O)[C@@H](O)c1cnc(COc2ccccc2)nn1

conformer,shape,relative energy (kcal/mol)
1,C1-C2-C4-O5 173°; C2-C4-O5-H24 2°; C2-C4-C6-C7 -98°; N8-C9-C10-O11 50°; C9-C10-O11-C12 70°; hydrogen bond O5-H···O3 1.94 Å,0.00
2,C1-C2-C4-O5 -179°; C2-C4-O5-H24 -4°; C2-C4-C6-C7 -98°; N8-C9-C10-O11 74°; C9-C10-O11-C12 -178°; hydrogen bond O5-H···O3 1.95 Å,0.75
3,C1-C2-C4-O5 -179°; C2-C4-O5-H24 -4°; C2-C4-C6-C7 -99°; N8-C9-C10-O11 70°; C9-C10-O11-C12 -177°; hydrogen bond O5-H···O3 1.94 Å,0.76
4,C1-C2-C4-O5 180°; C2-C4-O5-H24 -3°; C2-C4-C6-C7 -99°; N8-C9-C10-O11 -70°; C9-C10-O11-C12 175°; hydrogen bond O5-H···O3 1.94 Å,0.99
5,C1-C2-C4-O5 -179°; C2-C4-O5-H24 -4°; C2-C4-C6-C7 -100°; N8-C9-C10-O11 -132°; C9-C10-O11-C12 68°; hydrogen bond O5-H···O3 1.94 Å,1.00

## CC(=O)[C@@H](O)n1cnc(O)c1

conformer,shape,relative energy (kcal/mol)
1,C1-C2-C4-O5 179°; C2-C4-O5-H16 4°; C2-C4-N6-C7 115°; N8-C9-O10-H18 1°; hydrogen bond O5-H···O3 1.98 Å,0.00
2,C1-C2-C4-O5 -179°; C2-C4-O5-H16 2°; C2-C4-N6-C7 -66°; N8-C9-O10-H18 -2°; hydrogen bond O5-H···O3 1.96 Å,0.92
3,C1-C2-C4-O5 -180°; C2-C4-O5-H16 2°; C2-C4-N6-C7 111°; N8-C9-O10-H18 178°; hydrogen bond O5-H···O3 1.97 Å,3.43

19
CC(=O)[C@@H](O)n1cnc(O)c1 conformer 1, 0.00 kcal/mol
C 1.2265 0.0184 -1.9265
C 0.1481 -0.9643 -1.5948
O 0.1973 -2.1432 -1.8619
C -1.0898 -0.4369 -0.8447
O -1.9904 -1.4631 -0.6317
N -0.6525 0.1742 0.3891
C -0.7562 1.4830 0.7158
N -0.1376 1.7621 1.8442
C 0.3913 0.5743 2.2517
O 1.0948 0.4776 3.3968
C 0.1052 -0.4369 1.3767
H 2.0034 -0.4705 -2.5044
H 1.6442 0.4224 -1.0041
H 0.8101 0.8544 -2.4887
H -1.5490 0.3642 -1.4315
H -1.5595 -2.2661 -0.9613
H -1.2923 2.1857 0.1011
H 1.0932 1.3550 3.7901
H 0.3130 -1.4901 1.3842

19
CC(=O)[C@@H](O)n1cnc(O)c1 conformer 2, 0.92 kcal/mol
C -0.8983 0.0080 2.0661
C 0.2725 -0.8439 1.6904
O 0.4801 -1.9479 2.1419
C 1.2569 -0.2909 0.6423
O 2.2571 -1.2132 0.4054
N 0.5206 0.0198 -0.5682
C -0.1042 -0.8735 -1.3704
N -0.8414 -0.2778 -2.2876
C -0.6919 1.0532 -2.0472
O -1.3057 1.9793 -2.8112
C 0.1378 1.2848 -0.9848
H -1.4807 -0.4897 2.8340
H -0.5531 0.9777 2.4253
H -1.5139 0.1938 1.1855
H 1.6715 0.6561 0.9983
H 2.0424 -1.9789 0.9603
H 0.0269 -1.9357 -1.2603
H -1.7805 1.4950 -3.4930
H 0.5041 2.1838 -0.5268

19
CC(=O)[C@@H](O)n1cnc(O)c1 conformer 3, 3.43 kcal/mol
C 0.7894 -1.9999 0.6874
C 0.6165 -1.5429 -0.7265
O 0.1978 -2.2429 -1.6203
C 0.9723 -0.0796 -1.0499
O 0.7548 0.1758 -2.3911
N 0.1886 0.7829 -0.1982
C 0.6523 1.5518 0.8158
N -0.3170 2.0849 1.5259
C -1.4594 1.6281 0.9461
O -2.6422 2.0271 1.4626
C -1.1950 0.8078 -0.1202
H 1.8042 -1.7927 1.0267
H 0.5802 -3.0619 0.7579
H 0.1110 -1.4415 1.3331
H 2.0177 0.1016 -0.7834
H 0.3947 -0.6445 -2.7602
H 1.7060 1.6907 0.9895
H -3.3522 1.6495 0.9405
H -1.8197 0.3056 -0.8358